Reaction enthalpies from bond strengths, calculated (gas phase, 298.15 K, bond dissociation enthalpies in kJ/mol, ±2 kJ/mol)

N#CC1CCCC(N)N1 + CCl -> CC1CCCC(C#N)N1 + NCl: ΔH 89.1 kJ/mol
  broken: C-N in N#CC1CCCC(N)N1 353.4, C-Cl in CCl 349.7
  formed: C-C in CC1CCCC(C#N)N1 357.6, N-Cl in NCl 256.4

CS(=O)(=O)CC=CC(=O)CCO + S -> OCS + CC(=O)C=CCS(C)(=O)=O: ΔH 19.9 kJ/mol
  broken: C-C in CS(=O)(=O)CC=CC(=O)CCO 345.1, S-H in S 380.5
  formed: C-S in OCS 304.6, C-H in CC(=O)C=CCS(C)(=O)=O 401.1